Conformers, computed (gas phase, atoms numbered as in the SMILES, hydrogens last, ±0.1 kcal/mol)

**O=C(CC1CCC1)NCc1ccc([N+](=O)[O-])cc1**

conformer	shape	energy above the lowest (kcal/mol)
1	O1-C2-C3-C4 57°; C2-C3-C4-C5 70°; O1-C2-N8-C9 -2°; C2-N8-C9-C10 -93°; N8-C9-C10-C11 -118°	0.00
2	O1-C2-C3-C4 97°; C2-C3-C4-C5 -60°; O1-C2-N8-C9 -11°; C2-N8-C9-C10 -82°; N8-C9-C10-C11 79°	0.49
3	O1-C2-C3-C4 -17°; C2-C3-C4-C5 -175°; O1-C2-N8-C9 -7°; C2-N8-C9-C10 -84°; N8-C9-C10-C11 -99°	0.67
4	O1-C2-C3-C4 -74°; C2-C3-C4-C5 57°; O1-C2-N8-C9 -2°; C2-N8-C9-C10 -91°; N8-C9-C10-C11 -109°	1.00

**NN[C@]1(O)C[C@H]2[C@H](CCC[C@@H]2Cl)[C@@H](O)N1CCc1cccnn1**

conformer	shape	energy above the lowest (kcal/mol)
1	H24-N1-N2-C3 -79°; N1-N2-C3-O4 51°; N2-C3-O4-H27 151°; C7-C13-O14-H40 -59°; C13-N15-C16-C17 -122°; N2 on C3 equatorial; O4 on C3 axial; C11 on C6 equatorial; C8 on C7 axial; O14 on C13 axial; C16 on N15 equatorial; C5 on C6 axial; C13 on C7 equatorial; Cl12 on C11 axial; hydrogen bond O4-H···O14 1.92 Å	0.00
2	H24-N1-N2-C3 -79°; N1-N2-C3-O4 51°; N2-C3-O4-H27 151°; C7-C13-O14-H40 -59°; C13-N15-C16-C17 -123°; N2 on C3 equatorial; O4 on C3 axial; C11 on C6 equatorial; C8 on C7 axial; O14 on C13 axial; C16 on N15 equatorial; C5 on C6 axial; C13 on C7 equatorial; Cl12 on C11 axial; hydrogen bond O4-H···O14 1.92 Å	0.03
3	H24-N1-N2-C3 -103°; N1-N2-C3-O4 -35°; N2-C3-O4-H27 25°; C7-C13-O14-H40 88°; C13-N15-C16-C17 -107°; N2 on C3 equatorial; O4 on C3 axial; C11 on C6 equatorial; C8 on C7 axial; O14 on C13 axial; C16 on N15 equatorial; C5 on C6 axial; C13 on C7 equatorial; Cl12 on C11 axial; hydrogen bond N2-H···N23 2.14 Å; hydrogen bond O14-H···O4 2.01 Å	0.98
4	H24-N1-N2-C3 65°; N1-N2-C3-O4 -38°; N2-C3-O4-H27 153°; C7-C13-O14-H40 -53°; C13-N15-C16-C17 -64°; N2 on C3 equatorial; O4 on C3 axial; C11 on C6 equatorial; C8 on C7 axial; O14 on C13 axial; C16 on N15 equatorial; C5 on C6 axial; C13 on C7 equatorial; Cl12 on C11 axial; hydrogen bond O4-H···O14 1.89 Å	1.80
5	H24-N1-N2-C3 -77°; N1-N2-C3-O4 54°; N2-C3-O4-H27 153°; C7-C13-O14-H40 -153°; C13-N15-C16-C17 86°; N2 on C3 equatorial; O4 on C3 axial; C11 on C6 equatorial; C8 on C7 axial; O14 on C13 axial; C16 on N15 equatorial; C5 on C6 axial; C13 on C7 equatorial; Cl12 on C11 axial; hydrogen bond O4-H···O14 1.97 Å	2.67

**NN[C@]1(O)C[C@H]2[C@@H](CCC[C@H]2Cl)[C@@H](O)N1CCc1cccnn1**

conformer	shape	energy above the lowest (kcal/mol)
1	H24-N1-N2-C3 25°; N1-N2-C3-O4 -47°; N2-C3-O4-H27 138°; C7-C13-O14-H40 -42°; C13-N15-C16-C17 79°; N2 on C3 equatorial; O4 on C3 axial; C11 on C6 equatorial; C8 on C7 equatorial; O14 on C13 axial; C16 on N15 axial; C5 on C6 equatorial; C13 on C7 equatorial; Cl12 on C11 axial; hydrogen bond O4-H···O14 1.86 Å	0.00
2	H24-N1-N2-C3 -82°; N1-N2-C3-O4 -42°; N2-C3-O4-H27 35°; C7-C13-O14-H40 85°; C13-N15-C16-C17 133°; N2 on C3 equatorial; O4 on C3 axial; C11 on C6 equatorial; C8 on C7 equatorial; O14 on C13 axial; C16 on N15 axial; C5 on C6 equatorial; C13 on C7 equatorial; Cl12 on C11 axial; hydrogen bond O14-H···O4 1.85 Å	3.51
3	H24-N1-N2-C3 43°; N1-N2-C3-O4 -37°; N2-C3-O4-H27 84°; C7-C13-O14-H40 59°; C13-N15-C16-C17 143°; N2 on C3 equatorial; O4 on C3 axial; C11 on C6 equatorial; C8 on C7 equatorial; O14 on C13 axial; C16 on N15 axial; C5 on C6 equatorial; C13 on C7 equatorial; Cl12 on C11 axial; hydrogen bond O14-H···O4 2.09 Å	5.27
4	H24-N1-N2-C3 44°; N1-N2-C3-O4 62°; N2-C3-O4-H27 56°; C7-C13-O14-H40 88°; C13-N15-C16-C17 -73°; N2 on C3 equatorial; O4 on C3 axial; C11 on C6 equatorial; C8 on C7 equatorial; O14 on C13 axial; C16 on N15 axial; C5 on C6 equatorial; C13 on C7 equatorial; Cl12 on C11 axial; hydrogen bond O14-H···O4 2.01 Å	5.28
5	H24-N1-N2-C3 37°; N1-N2-C3-O4 44°; N2-C3-O4-H27 150°; C7-C13-O14-H40 -174°; C13-N15-C16-C17 127°; N2 on C3 equatorial; O4 on C3 axial; C11 on C6 equatorial; C8 on C7 equatorial; O14 on C13 axial; C16 on N15 axial; C5 on C6 equatorial; C13 on C7 equatorial; Cl12 on C11 axial; hydrogen bond O4-H···O14 1.88 Å	6.14

**NN[C@]1(O)C[C@@H]2[C@H](CCC[C@H]2Cl)[C@H](O)N1CCc1cccnn1**

conformer	shape	energy above the lowest (kcal/mol)
1	H24-N1-N2-C3 76°; N1-N2-C3-O4 -53°; N2-C3-O4-H27 172°; C7-C13-O14-H40 -83°; C13-N15-C16-C17 83°; N2 on C3 axial; O4 on C3 equatorial; C11 on C6 equatorial; C8 on C7 equatorial; O14 on C13 axial; C16 on N15 equatorial; C5 on C6 equatorial; C13 on C7 equatorial; Cl12 on C11 equatorial	0.00
2	H24-N1-N2-C3 -164°; N1-N2-C3-O4 -47°; N2-C3-O4-H27 178°; C7-C13-O14-H40 -86°; C13-N15-C16-C17 160°; N2 on C3 axial; O4 on C3 equatorial; C11 on C6 equatorial; C8 on C7 equatorial; O14 on C13 axial; C16 on N15 equatorial; C5 on C6 equatorial; C13 on C7 equatorial; Cl12 on C11 equatorial	2.01
3	H24-N1-N2-C3 -159°; N1-N2-C3-O4 165°; N2-C3-O4-H27 -37°; C7-C13-O14-H40 81°; C13-N15-C16-C17 109°; N2 on C3 axial; O4 on C3 equatorial; C11 on C6 equatorial; C8 on C7 equatorial; O14 on C13 axial; C16 on N15 equatorial; C5 on C6 equatorial; C13 on C7 equatorial; Cl12 on C11 equatorial; hydrogen bond N1-H···O14 2.16 Å	2.19
4	H24-N1-N2-C3 -75°; N1-N2-C3-O4 72°; N2-C3-O4-H27 29°; C7-C13-O14-H40 156°; C13-N15-C16-C17 84°; N2 on C3 axial; O4 on C3 equatorial; C11 on C6 equatorial; C8 on C7 equatorial; O14 on C13 axial; C16 on N15 equatorial; C5 on C6 equatorial; C13 on C7 equatorial; Cl12 on C11 equatorial; hydrogen bond N2-H···O14 2.12 Å	2.26
5	H24-N1-N2-C3 115°; N1-N2-C3-O4 -167°; N2-C3-O4-H27 176°; C7-C13-O14-H40 -82°; C13-N15-C16-C17 148°; N2 on C3 axial; O4 on C3 equatorial; C11 on C6 equatorial; C8 on C7 equatorial; O14 on C13 axial; C16 on N15 equatorial; C5 on C6 equatorial; C13 on C7 equatorial; Cl12 on C11 equatorial; hydrogen bond N2-H···N23 2.12 Å	3.01

**CP(C)c1c(F)ccc2c(S)cc(N)cc12**

conformer	shape	energy above the lowest (kcal/mol)
1	C1-P2-C4-C5 53°; C9-C10-S11-H25 -178°; C12-C13-N14-H27 162°	0.00
2	C1-P2-C4-C5 53°; C9-C10-S11-H25 -56°; C12-C13-N14-H27 163°	0.20

**CC#CN(Br)C(=O)O**

conformer	shape	energy above the lowest (kcal/mol)
1	C3-N4-C6-O7 180°; N4-C6-O8-H12 -180°	0.00
2	C3-N4-C6-O7 0°; N4-C6-O8-H12 -180°	0.53
3	C3-N4-C6-O7 180°; N4-C6-O8-H12 0°	1.58
4	C3-N4-C6-O7 3°; N4-C6-O8-H12 1°	4.01